Reaction thermochemistry, computed (gas phase, 298.15 K, ±0.03 eV):

{"reaction": "C1CC(C2=NOCC2)C1 + ClCl ⇌ ClC1CCC1C1=NOCC1 + Cl", "type": "chlorination of a saturated carbon", "delta_h_ev": -1.420, "delta_g_ev": -1.394}
{"reaction": "C1CC(C2=NOCC2)C1 + [H][H] ⇌ CCCCC1=NOCC1", "type": "opening of the four-membered ring with hydrogen", "delta_h_ev": -1.486, "delta_g_ev": -1.173}
{"reaction": "C1CC(C2=NOCC2)C1 + [H][H] ⇌ C1CC(C2CCON2)C1", "type": "hydrogenation of the C=N bond", "delta_h_ev": -0.474, "delta_g_ev": -0.081}
{"reaction": "C1CC(C2=NOCC2)C1 + ClCl ⇌ ClC1CC(C2CCC2)=NO1 + Cl", "type": "chlorination of a saturated carbon", "delta_h_ev": -1.440, "delta_g_ev": -1.399}
{"reaction": "C1CC(C2=NOCC2)C1 + [H][H] ⇌ CCC(C)C1=NOCC1", "type": "opening of the four-membered ring with hydrogen", "delta_h_ev": -1.548, "delta_g_ev": -1.223}
{"reaction": "CC(=O)CC(O)N(C)C + O ⇌ CN(C)C(O)CC(C)(O)O", "type": "hydration of the carbonyl group", "delta_h_ev": -0.369, "delta_g_ev": 0.214}
{"reaction": "CC(=O)CC(O)N(C)C ⇌ CC(=O)CC(=O)N(C)C + [H][H]", "type": "loss of hydrogen from the alcohol", "delta_h_ev": 0.119, "delta_g_ev": -0.299}
{"reaction": "CC(=O)CC(O)N(C)C + NO ⇌ CC(CC(O)N(C)C)=NO + O", "type": "oxime formation", "delta_h_ev": -0.434, "delta_g_ev": -0.366}
{"reaction": "CC(=O)CC(O)N(C)C + C#N ⇌ CN(C)C(O)CC(C)(O)C#N", "type": "addition of hydrogen cyanide to the carbonyl group", "delta_h_ev": -0.521, "delta_g_ev": 0.014}
{"reaction": "CC(=O)CC(O)N(C)C + ClCl ⇌ CN(C)C(O)CC(=O)CCl + Cl", "type": "chlorination of a saturated carbon", "delta_h_ev": -1.045, "delta_g_ev": -1.011}
{"reaction": "CC(=O)CC(O)N(C)C + [H][H] ⇌ CC(O)CC(O)N(C)C", "type": "hydrogenation of the C=O bond", "delta_h_ev": -0.641, "delta_g_ev": -0.220}
{"reaction": "CC(=O)CC(O)N(C)C + C ⇌ CC + CN(C)C(O)CC=O", "type": "exchange of groups with methane", "delta_h_ev": 0.455, "delta_g_ev": 0.435}
{"reaction": "CC(=O)CC(O)N(C)C ⇌ CC(=O)C=CN(C)C + O", "type": "loss of water", "delta_h_ev": 0.229, "delta_g_ev": -0.299}
{"reaction": "O=C(O)CC=CCOO + Br ⇌ O=C(O)CCC(Br)COO", "type": "addition of hydrogen bromide to the C=C bond", "delta_h_ev": -0.865, "delta_g_ev": -0.397}
{"reaction": "O=C(O)CC=CCOO + CO ⇌ COC(=O)CC=CCOO + O", "type": "esterification with methanol", "delta_h_ev": -0.130, "delta_g_ev": -0.153}
{"reaction": "O=C(O)CC=CCOO + Cl ⇌ O=C(O)CC(Cl)CCOO", "type": "addition of hydrogen chloride to the C=C bond", "delta_h_ev": -0.617, "delta_g_ev": -0.171}
{"reaction": "O=C(O)CC=CCOO + [H][H] ⇌ O=C(O)CCCCOO", "type": "hydrogenation of the C=C bond", "delta_h_ev": -1.208, "delta_g_ev": -0.858}
{"reaction": "O=C(O)CC=CCOO + ClCl ⇌ O=C(O)CC=CC(Cl)OO + Cl", "type": "chlorination of a saturated carbon", "delta_h_ev": -1.338, "delta_g_ev": -1.379}
{"reaction": "O=C(O)CC=CCOO + C=CC=C ⇌ O=C(O)CC1CC=CCC1COO", "type": "Diels-Alder reaction with 1,3-butadiene", "delta_h_ev": -1.631, "delta_g_ev": -1.033}
{"reaction": "O=C(O)CC=CCOO + ClCl ⇌ O=C(O)C(Cl)C=CCOO + Cl", "type": "chlorination of a saturated carbon", "delta_h_ev": -0.947, "delta_g_ev": -1.017}
{"reaction": "O=C(O)CC=CCOO + CN ⇌ CNC(=O)CC=CCOO + O", "type": "condensation of the acid with methylamine", "delta_h_ev": -0.291, "delta_g_ev": -0.292}